Isomers, computed (gas phase, 298.15 K)

C11H23N3O (±0.011 eV)

{"isomer": "CC(=O)N[C@H]1CC[C@H](CN)C[C@@H]1N(C)C", "enthalpy_above_the_lowest_of_these_ev": 0.000}
{"isomer": "CC(=O)N[C@H]1CC[C@@H](CN)C[C@H]1N(C)C", "enthalpy_above_the_lowest_of_these_ev": 0.045}
{"isomer": "CC(=O)N[C@H]1CC[C@@H](CN)C[C@@H]1N(C)C", "enthalpy_above_the_lowest_of_these_ev": 0.091}
{"isomer": "CC(=O)N[C@H]1CC[C@H](CN)C[C@H]1N(C)C", "enthalpy_above_the_lowest_of_these_ev": 0.184}

C16H27FN4OS (±0.04 eV)

{"isomer": "CC(C)[C@]1(CNc2cnns2)CCC[C@H](C)[C@H](C(N)=O)[C@@H](F)C1", "enthalpy_above_the_lowest_of_these_ev": 0.000}
{"isomer": "FC1(/C=C/[C@H]2CN[C@@]3(NC[C@@H]4NCCCO4)CSCN[C@H]23)CC1", "enthalpy_above_the_lowest_of_these_ev": 1.841}

C6H8N2S (±0.018 eV)

{"isomer": "c1nc2c([nH]1)CSCC2", "enthalpy_above_the_lowest_of_these_ev": 0.000}
{"isomer": "c1nc2c(s1)CCCN2", "enthalpy_above_the_lowest_of_these_ev": 0.135}
{"isomer": "C=Cc1nsc(CC)n1", "enthalpy_above_the_lowest_of_these_ev": 0.401}
{"isomer": "c1nsc2c1CNCC2", "enthalpy_above_the_lowest_of_these_ev": 0.484}
{"isomer": "CSc1cc(C)cnn1", "enthalpy_above_the_lowest_of_these_ev": 1.102}

C7H8F6O (±0.01 eV)

{"isomer": "FC(F)(F)[C@H]1CCC[C@@H](C(F)(F)F)O1", "enthalpy_above_the_lowest_of_these_ev": 0.000}
{"isomer": "FC(F)(F)[C@H]1CCC[C@H](C(F)(F)F)O1", "enthalpy_above_the_lowest_of_these_ev": 0.072}